Vibrations of C=C[C@H](C[C@@H](C=C)C(F)F)c1ccccc1, C14H16F2 (computed, isolated molecules, harmonic)

Vibrational wavenumbers, cm⁻¹: 18, 30, 60, 63, 76, 80, 84, 151, 182, 202, 227, 280, 299, 308, 369, 409, 415, 440, 472, 526, 551, 603, 627, 673, 690, 711, 742, 772, 837, 857, 874, 892, 927, 936, 950, 966, 986, 989, 1004, 1019, 1019, 1028, 1051, 1064, 1085, 1094, 1106, 1141, 1172, 1175, 1188, 1201, 1226, 1258, 1269, 1304, 1314, 1322, 1325, 1344, 1356, 1370, 1392, 1406, 1417, 1460, 1466, 1489, 1495, 1532, 1633, 1652, 1688, 1693, 3046, 3050, 3057, 3100, 3101, 3134, 3141, 3143, 3154, 3170, 3174, 3186, 3195, 3207, 3233, 3236
Zero-point energy: 7.214 eV
Entropy at 298.15 K (vibrations below 60 cm^-1 counted as 60): 536.8 J/(mol K)
Rotational constants (GHz): 0.792, 0.289, 0.259